## Proton affinities, computed (isolated molecules, 298.15 K, ±3 kJ/mol)

### C#CC(C=O)NC(=O)c1ccccc1

{"ion_formed": "C#CC(C=O)NC(=[OH+])c1ccccc1", "atom": "O", "proton_affinity_kj_per_mol": 900.2}

### C#CC(CC)NC(=O)c1ccccc1

{"ion_formed": "C#CC(CC)NC(=[OH+])c1ccccc1", "atom": "O", "proton_affinity_kj_per_mol": 913.1}

### C#CC(CN)NC(=O)c1ccccc1

{"ion_formed": "C#CC(C[NH3+])NC(=O)c1ccccc1", "atom": "N", "proton_affinity_kj_per_mol": 973.7}
{"ion_formed": "C#CC(CN)NC(=[OH+])c1ccccc1", "atom": "O", "proton_affinity_kj_per_mol": 930.4}

### C#CC(Cl)NC(=O)c1ccccc1

{"ion_formed": "C#CC(Cl)NC(=[OH+])c1ccccc1", "atom": "O", "proton_affinity_kj_per_mol": 876.8}

### C#CC(F)NC(=O)c1ccccc1

{"ion_formed": "C#CC(F)NC(=[OH+])c1ccccc1", "atom": "O", "proton_affinity_kj_per_mol": 873.6}

### C#CC(NC(=O)c1ccccc1)C(=O)OC

{"ion_formed": "C#CC(NC(=[OH+])c1ccccc1)C(=O)OC", "atom": "O", "proton_affinity_kj_per_mol": 913.8}

### C#CC(NC(=O)c1ccccc1)C(C)(C)C

{"ion_formed": "C#CC(NC(=[OH+])c1ccccc1)C(C)(C)C", "atom": "O", "proton_affinity_kj_per_mol": 915.4}

### C#CC(NC(=O)c1ccccc1)C(C)=O

{"ion_formed": "C#CC(NC(=[OH+])c1ccccc1)C(C)=O", "atom": "O", "proton_affinity_kj_per_mol": 915.8}

### C#CC(NC(=O)c1ccccc1)C(C)C

{"ion_formed": "C#CC(NC(=[OH+])c1ccccc1)C(C)C", "atom": "O", "proton_affinity_kj_per_mol": 911.1}

### C#CC(NC(=O)c1ccccc1)C(F)(F)F

{"ion_formed": "C#CC(NC(=[OH+])c1ccccc1)C(F)(F)F", "atom": "O", "proton_affinity_kj_per_mol": 876.1}

### C#CC(NC(=O)c1ccccc1)C(N)=O

{"ion_formed": "C#CC(NC(=[OH+])c1ccccc1)C(N)=O", "atom": "O", "proton_affinity_kj_per_mol": 939.4}

### C#CC(NC(=O)c1ccccc1)N(C)C

{"ion_formed": "C#CC(NC(=O)c1ccccc1)[NH+](C)C", "atom": "N", "proton_affinity_kj_per_mol": 982.9}